Geometry of CCOc1cc(CSC)cc(S(=O)(=O)[C@@H]2NCCC[C@@H]2NO)c1, C15H24N2O4S2 (computed, isolated molecules, Å, at the energy minimum)

Rotational constants (GHz): 0.298, 0.128, 0.103

47
C15H24N2O4S2
H -0.712 1.865 -3.822
C 0.760 0.948 -0.916
C -1.686 -0.661 -4.082
C -1.355 -0.354 4.324
H 1.078 -1.609 -4.231
H 0.989 3.536 -0.129
C 0.325 -0.374 -0.898
H -0.456 -0.277 4.937
S -0.749 -0.865 -5.621
H -1.484 -2.500 4.624
H 2.453 3.091 -1.023
H 1.192 -2.868 5.216
S 0.812 -1.406 0.441
H -2.206 -0.099 4.957
C -1.254 0.638 3.169
H -1.055 1.645 3.533
H 0.774 5.600 -1.518
C -0.386 -2.140 2.818
H -2.457 -1.897 3.293
H -1.362 -1.120 1.211
H 2.237 5.158 -2.405
H -2.200 0.672 2.622
C -0.398 -1.061 1.726
H 2.334 5.559 -0.686
H -2.117 -1.620 -3.796
C -0.863 -0.099 -2.959
H 0.039 -2.966 -4.733
H 1.636 -2.341 2.816
H 0.698 0.328 2.664
O 0.927 -3.256 4.380
H -0.581 -3.117 2.367
N -0.205 0.292 2.203
O 0.702 3.056 -2.116
C 1.725 5.077 -1.449
H 1.390 1.307 -0.119
C 0.498 -2.031 -5.049
H -2.502 0.013 -4.341
C -0.479 -0.912 -1.892
C -0.441 1.224 -2.993
N 0.911 -2.123 3.494
C -1.498 -1.783 3.806
C 1.505 3.630 -1.088
O 2.091 -0.962 0.927
H 1.157 -2.224 -5.891
H -0.775 -1.951 -1.843
C 0.360 1.753 -1.980
O 0.627 -2.775 0.051